# Vibrations, computed (isolated molecules, harmonic)

## CN(C)CC(=O)/C=C(\O)B(O)O, C6H12BNO4

Vibrational wavenumbers, cm⁻¹: 35, 46, 75, 83, 130, 139, 175, 257, 258, 275, 311, 334, 382, 403, 429, 447, 508, 518, 571, 616, 641, 661, 736, 850, 862, 887, 915, 936, 999, 1021, 1053, 1072, 1080, 1123, 1131, 1171, 1208, 1230, 1303, 1316, 1363, 1386, 1397, 1426, 1446, 1464, 1479, 1482, 1493, 1505, 1507, 1519, 1654, 1682, 2948, 2952, 2964, 3054, 3079, 3080, 3126, 3128, 3238, 3282, 3830, 3859
Zero-point energy: 122.3 kcal/mol
Entropy at 298.15 K (vibrations below 60 cm^-1 counted as 60): 475.5 J/(mol K)
Rotational constants (GHz): 1.616, 0.454, 0.381

## C=CCCN(C)C(=O)CCC#N, C9H14N2O

Vibrational wavenumbers, cm⁻¹: 32, 50, 72, 77, 91, 101, 114, 156, 202, 237, 268, 319, 370, 392, 420, 435, 468, 540, 578, 628, 663, 792, 800, 852, 923, 945, 955, 974, 1008, 1024, 1033, 1040, 1080, 1105, 1149, 1164, 1192, 1245, 1264, 1294, 1317, 1323, 1326, 1360, 1387, 1397, 1443, 1458, 1472, 1478, 1480, 1490, 1500, 1510, 1537, 1694, 1716, 2296, 3034, 3040, 3052, 3059, 3089, 3091, 3106, 3108, 3133, 3138, 3139, 3146, 3164, 3237
Zero-point energy: 138.3 kcal/mol
Entropy at 298.15 K (vibrations below 60 cm^-1 counted as 60): 492.2 J/(mol K)
Rotational constants (GHz): 1.279, 0.543, 0.461

## COC(=O)CC(=S)OCC(=O)O, C6H8O5S

Vibrational wavenumbers, cm⁻¹: 21, 46, 48, 54, 93, 123, 147, 167, 246, 290, 314, 329, 362, 460, 503, 544, 589, 598, 648, 679, 719, 803, 882, 913, 939, 1035, 1037, 1106, 1162, 1185, 1187, 1203, 1225, 1274, 1289, 1318, 1358, 1388, 1439, 1457, 1470, 1479, 1497, 1508, 1804, 1844, 3068, 3078, 3087, 3146, 3148, 3151, 3184, 3775
Zero-point energy: 92.1 kcal/mol
Entropy at 298.15 K (vibrations below 60 cm^-1 counted as 60): 480.9 J/(mol K)
Rotational constants (GHz): 1.971, 0.368, 0.351

## CCS(=O)(=O)NCc1ccccc1, C9H13NO2S

Vibrational wavenumbers, cm⁻¹: 44, 47, 48, 99, 154, 189, 211, 226, 271, 333, 352, 401, 410, 432, 469, 507, 545, 556, 628, 646, 709, 712, 767, 778, 815, 862, 881, 932, 990, 995, 1007, 1009, 1020, 1048, 1069, 1074, 1093, 1109, 1174, 1175, 1199, 1243, 1260, 1274, 1318, 1331, 1344, 1368, 1395, 1418, 1442, 1458, 1489, 1500, 1500, 1514, 1535, 1636, 1656, 3055, 3055, 3067, 3107, 3124, 3134, 3148, 3173, 3183, 3191, 3200, 3209, 3572
Zero-point energy: 134.2 kcal/mol
Entropy at 298.15 K (vibrations below 60 cm^-1 counted as 60): 467.3 J/(mol K)
Rotational constants (GHz): 1.313, 0.498, 0.460